# Enthalpies of isomers of C8H11N3, computed (isolated molecules, 298.15 K, machine-learned potential, ±0.5 kcal/mol)

| isomer | enthalpy above the lowest of these (kcal/mol) |
| --- | --- |
| N=C(CN)c1ccc(N)cc1 | 0.0 |
| C=C(C)[C@](N)(C#N)CCC#N | 19.7 |
| N#CC[C@](N)(C#N)CC1CC1 | 28.3 |